# Geometry (calculated, gas phase, Å, at the energy minimum)

## CN[C@]1(C(C)(C)C)CNC[C@H]2CCCNC[C@H]21, C14H29N3

Rotational constants (GHz): 0.714, 0.380, 0.330

46
CN[C@]1(C(C)(C)C)CNC[C@H]2CCCNC[C@H]21
H -3.336 -0.725 0.977
H 0.604 3.341 0.475
H 3.181 -3.028 1.102
H -0.412 -0.496 -2.838
C 0.139 2.688 1.213
H -1.808 -1.600 2.540
H -1.870 0.480 -2.951
C 0.905 -1.566 2.411
H 1.553 2.338 -1.084
C -0.681 0.828 -0.297
H 0.935 -0.970 -1.638
N -0.955 1.936 0.633
H 0.148 -2.125 -0.603
H 0.935 2.084 1.669
N -2.405 -0.332 0.996
H -0.271 3.329 1.992
H -0.422 0.961 -3.818
H -1.413 -2.203 0.928
C 0.866 -1.302 -0.609
H -1.558 1.575 1.358
H 1.772 0.806 -1.922
C -1.463 -1.298 1.550
C -0.332 1.423 -1.721
H 2.039 -3.884 0.093
H 2.730 -1.083 0.167
C -0.082 -0.656 1.666
H -0.934 3.074 -2.959
H 1.324 2.243 -2.824
H 1.861 -1.043 2.518
C -0.783 0.524 -2.886
H -1.899 -0.811 -1.012
C 1.147 -2.952 1.813
H 1.498 -3.628 2.596
H -0.213 0.220 2.305
N 2.173 -1.829 -0.225
C -2.011 0.060 -0.355
C 2.177 -2.972 0.678
H -2.144 2.645 -1.744
C -1.076 2.750 -1.926
H 0.515 -1.691 3.425
C 1.167 1.710 -1.885
H 1.297 0.458 0.465
H -0.709 3.533 -1.268
C 0.398 -0.144 0.292
H -2.787 0.705 -0.766
H 0.202 -3.373 1.466

## CN[C@]1(C(C)(C)C)CNC[C@@H]2CCCNC[C@H]21, C14H29N3

Rotational constants (GHz): 0.641, 0.404, 0.370

46
CN[C@]1(C(C)(C)C)CNC[C@@H]2CCCNC[C@H]21
N -0.247 -1.291 -2.276
H 1.776 -1.773 -2.373
H 2.431 -1.891 0.985
N -2.210 -0.431 0.817
C 1.367 -0.748 -0.525
H -1.477 -1.659 2.359
H 3.257 -1.766 -0.553
C -0.183 1.794 -1.568
C 0.200 -0.616 0.464
H 1.568 0.210 -0.995
H -2.279 -1.081 -1.860
H 3.536 1.610 2.034
N 1.553 1.206 1.570
H -2.460 0.845 -2.556
H 4.488 -0.406 0.980
H -0.364 0.588 2.144
H 2.938 0.103 2.733
H -2.161 -2.590 1.023
H -1.458 -2.253 -0.837
H 1.346 1.959 2.210
C -1.154 -0.234 -0.200
H 0.028 -1.649 0.791
H -2.334 1.980 1.099
C 0.981 -1.727 -1.626
H 0.064 1.128 -2.390
C -1.522 2.255 0.432
C 2.911 0.739 1.834
C -2.600 1.346 -1.599
H -3.212 -1.687 2.113
H -0.489 2.758 -1.983
H 0.699 1.969 -0.955
C 0.551 0.155 1.746
H -0.608 2.357 1.011
C -1.351 -1.273 -1.326
H -3.109 -0.287 0.381
H -0.471 -1.919 -3.037
H -2.803 2.396 -1.808
H 3.674 0.654 -0.163
H -3.493 0.938 -1.122
H -1.739 3.234 0.002
H 0.880 -2.733 -1.181
C 3.508 -0.035 0.669
C -2.254 -1.660 1.595
H 0.906 -0.567 2.495
C 2.658 -1.200 0.166
C -1.341 1.254 -0.719

## CN[C@]1(C(C)(C)C)CNC[C@@H]2CCCNC[C@@H]21, C14H29N3

Rotational constants (GHz): 0.666, 0.428, 0.358

46
CN[C@]1(C(C)(C)C)CNC[C@@H]2CCCNC[C@@H]21
H 1.057 0.680 2.452
C 0.555 -1.947 0.627
N 0.887 0.652 -0.915
H -2.121 -0.609 -2.189
H -0.574 -2.102 -3.287
H 0.320 -3.931 -2.184
H -2.417 -0.330 -0.067
C -1.522 2.237 -0.522
H -2.092 1.404 -0.923
H -2.201 2.485 2.125
H 0.851 3.411 0.436
H 1.137 2.717 -1.520
H 2.009 1.622 1.325
H -0.643 3.964 1.180
H -0.698 -3.779 -0.779
N 2.405 -0.403 1.316
H 1.384 -1.655 2.590
H -2.402 0.812 1.632
H 2.469 -2.478 1.478
H 1.799 -3.206 -0.553
C -0.113 -3.201 -1.499
H -0.012 -2.768 1.089
C -1.043 -2.317 -2.325
H 0.202 0.344 -1.592
C 1.003 -2.480 -0.741
C -0.696 1.862 0.716
C 0.065 3.135 1.135
H -2.229 3.024 -0.254
H 2.102 1.501 -2.351
H -0.806 -0.711 1.643
H 2.512 1.967 -0.712
C -1.661 1.570 1.874
H 2.760 -0.399 0.365
C 1.738 -1.672 1.555
C -0.411 -0.741 0.622
H 0.510 3.034 2.124
C 1.457 0.692 1.434
C 1.677 1.772 -1.385
C -1.628 -1.051 -0.263
H 1.429 -1.680 -1.345
H -2.028 -2.024 0.053
C 0.290 0.647 0.422
H -1.129 1.250 2.771
H -0.892 2.619 -1.323
H -1.956 -2.890 -2.534
N -1.343 -1.028 -1.700